# Geometry and vibrations, calculated (gas phase, Å, at the energy minimum)

## C/N=C(/CC(C)C)C1CCC1, C10H19N

Frequencies (harmonic, cm-1): 33, 42, 75, 118, 136, 143, 207, 222, 246, 275, 292, 318, 326, 397, 429, 450, 528, 613, 693, 739, 791, 839, 888, 903, 930, 933, 948, 967, 972, 979, 1017, 1037, 1053, 1089, 1124, 1132, 1152, 1176, 1201, 1210, 1245, 1248, 1252, 1262, 1273, 1282, 1286, 1317, 1353, 1373, 1384, 1407, 1423, 1434, 1480, 1485, 1490, 1492, 1492, 1500, 1510, 1514, 1516, 1519, 1695, 3010, 3026, 3028, 3030, 3032, 3035, 3060, 3067, 3071, 3081, 3093, 3099, 3105, 3107, 3115, 3117, 3120, 3125, 3137
Zero-point energy: 7.458 eV
Entropy at 298.15 K (vibrations below 60 cm^-1 counted as 60): 466.0 J/(mol K)
Rotational constants (GHz): 1.422, 0.770, 0.560

30
C/N=C(/CC(C)C)C1CCC1 C10H19N
C 1.1725 0.9214 1.3867
C 0.4558 0.9014 -2.9129
H -2.5043 0.0005 -0.7549
H 3.3176 1.6193 1.5572
H 1.5069 -0.0800 1.6526
C 0.2149 -0.1921 -0.8429
H 0.2191 1.8592 -2.4418
H -3.5550 -0.5799 0.5429
H -1.2762 -0.2076 1.4219
H 0.4519 1.2621 2.1269
H -1.8969 -3.1815 1.1857
C 0.7671 1.0068 -0.1066
C -0.2275 -1.3826 -0.0385
H -0.4444 -2.1919 -0.7366
H 0.0929 1.8567 -0.2468
H -0.0655 0.8454 -3.8651
H 2.3615 2.2401 -1.1591
H 1.5273 0.8829 -3.1193
C -2.6834 -0.8232 -0.0650
H -2.6275 -2.0862 2.3591
N 0.0802 -0.2527 -2.1114
H 0.5836 -1.7120 0.6155
H -2.9221 -1.7048 -0.6625
C 2.3708 1.8401 1.0709
C 2.2214 1.4597 -0.4153
H -0.8967 -2.4293 2.4298
C -1.4701 -1.0967 0.8147
C -1.7374 -2.2641 1.7554
H 2.8418 0.6020 -0.6762
H 2.1218 2.8871 1.2356

## CCNN[C@H]1CCCN[C@]2(N(C)C)O[C@@H](S)NC[C@H]12, C12H27N5OS

Frequencies (harmonic, cm-1): 33, 51, 69, 90, 102, 107, 133, 145, 162, 189, 203, 216, 226, 243, 256, 259, 268, 274, 309, 319, 328, 354, 375, 379, 430, 434, 467, 494, 511, 525, 543, 592, 624, 626, 676, 686, 778, 786, 795, 810, 837, 864, 875, 906, 919, 926, 946, 968, 976, 988, 998, 1037, 1039, 1047, 1066, 1070, 1080, 1103, 1113, 1120, 1138, 1142, 1162, 1172, 1179, 1196, 1203, 1204, 1214, 1229, 1252, 1270, 1289, 1297, 1304, 1316, 1316, 1327, 1346, 1352, 1369, 1381, 1384, 1394, 1407, 1410, 1413, 1416, 1441, 1470, 1470, 1474, 1485, 1493, 1497, 1499, 1501, 1506, 1510, 1511, 1517, 1520, 1528, 1536, 1537, 2710, 2979, 2994, 3001, 3010, 3014, 3027, 3034, 3043, 3047, 3047, 3051, 3083, 3087, 3090, 3091, 3093, 3096, 3101, 3109, 3118, 3153, 3156, 3409, 3446, 3536, 3538
Zero-point energy: 11.183 eV
Entropy at 298.15 K (vibrations below 60 cm^-1 counted as 60): 597.8 J/(mol K)
Rotational constants (GHz): 0.581, 0.212, 0.210

46
CCNN[C@H]1CCCN[C@]2(N(C)C)O[C@@H](S)NC[C@H]12 C12H27N5OS
H 0.2924 2.1783 -4.0576
H -0.0547 -1.4266 3.6287
C 0.3132 -1.2491 -0.9111
C -1.0397 -1.2990 3.1628
C -1.8753 1.4553 0.1955
H 3.1631 0.1642 1.6278
H 1.1342 0.3037 2.7746
H 0.1781 -0.0857 -5.1456
H -1.1976 1.8157 -3.1731
C -0.5220 -1.1360 0.3693
H 0.6752 2.3780 2.1269
H -2.0427 0.7708 -0.6292
C 2.3736 0.1703 -0.3637
S -2.2945 -1.2677 4.4643
H -1.5167 -0.6865 5.3837
N -0.1776 -0.2775 -1.8856
C -0.3460 0.1138 -4.2093
C 2.2760 0.5375 1.1127
N 0.4731 -0.4486 -3.1433
H 3.4247 0.2411 -0.6481
H -1.5627 -1.0408 0.0638
H -1.2787 -0.4487 -4.2243
C -0.2136 0.0435 1.3153
H -0.3526 3.3733 1.1025
C -0.4410 -2.4359 1.1620
H 0.5859 -2.6045 1.5056
H 0.0758 -2.2253 -1.3418
H -0.0215 0.6573 -1.5167
H -1.2254 1.9560 -4.9283
C -0.3024 2.4392 1.6594
N -1.3876 -2.3746 2.2731
H -0.7322 -3.2616 0.5139
H -1.3946 -3.2431 2.7920
N -0.5107 1.3344 0.7214
H 2.2985 1.6300 1.1889
H 2.2847 -1.5435 -1.6531
H -2.6275 1.2851 0.9721
H 1.3745 0.0252 -3.1399
H -1.0630 2.4574 2.4458
O -1.0759 -0.0759 2.4693
H -1.9930 2.4696 -0.1840
C 1.8371 -1.2106 -0.7160
C -0.6357 1.6038 -4.0822
N 1.1438 -0.0519 1.8284
H 1.8506 0.9253 -0.9530
H 2.1305 -1.9356 0.0457

## CCNN[C@H]1CCCN[C@]2(N(C)C)O[C@@H](S)NC[C@@H]12, C12H27N5OS

Frequencies (harmonic, cm-1): 35, 44, 70, 85, 106, 113, 136, 146, 162, 185, 192, 210, 229, 239, 265, 279, 288, 292, 302, 320, 328, 347, 364, 395, 429, 437, 449, 475, 511, 536, 542, 561, 580, 636, 680, 699, 771, 788, 795, 817, 825, 834, 868, 901, 928, 936, 951, 969, 980, 998, 1007, 1008, 1035, 1061, 1071, 1073, 1090, 1101, 1114, 1120, 1138, 1139, 1164, 1169, 1173, 1182, 1201, 1214, 1219, 1247, 1261, 1273, 1290, 1303, 1306, 1318, 1333, 1335, 1344, 1371, 1379, 1382, 1385, 1402, 1404, 1412, 1420, 1432, 1440, 1462, 1474, 1485, 1487, 1489, 1492, 1503, 1503, 1505, 1507, 1508, 1515, 1516, 1525, 1534, 1541, 2694, 2950, 2972, 2979, 2998, 3004, 3006, 3019, 3030, 3038, 3042, 3058, 3069, 3075, 3079, 3086, 3087, 3095, 3116, 3131, 3132, 3133, 3167, 3424, 3508, 3532, 3546
Zero-point energy: 11.181 eV
Entropy at 298.15 K (vibrations below 60 cm^-1 counted as 60): 598.0 J/(mol K)
Rotational constants (GHz): 0.459, 0.242, 0.196

46
CCNN[C@H]1CCCN[C@]2(N(C)C)O[C@@H](S)NC[C@@H]12 C12H27N5OS
H 2.3499 -3.0807 -4.7314
H 1.1753 0.0169 3.9187
N -0.3593 0.2889 2.5851
N -0.1850 1.9688 0.8651
H 1.1361 -1.8937 -5.1989
H 1.4587 -1.6792 2.0931
H 1.5171 1.2919 2.7461
H 2.2160 -2.2838 -2.3601
C -0.6091 2.4539 -0.4472
H -0.0245 2.7627 2.8197
H 2.9555 -0.6916 0.1528
H 0.0738 3.9216 1.5060
H 2.1468 0.8327 0.5187
H -0.3125 1.7504 -1.2166
H 0.3699 -0.3226 -3.4745
N 1.0434 -0.0111 -1.6455
H -0.6014 -1.3511 0.9562
C 1.4941 -2.5109 -4.3744
H -3.1984 -1.7945 -0.0087
C -2.9422 -0.2832 1.3049
C 1.8780 -1.6537 -3.1850
H 2.8784 -0.7255 2.4733
C -0.7652 0.6995 1.2476
H -2.5425 -0.9695 2.0581
N 0.7248 -0.8942 -2.7181
S -4.6669 0.0747 1.7150
O -2.1940 0.9015 1.3256
H -0.8417 0.8833 3.2467
C 1.0725 0.2958 2.8692
H 0.7015 -3.2049 -4.1018
H 2.7156 -0.9904 -3.4479
C -0.4351 3.0222 1.8471
H -1.5009 3.2483 1.9591
H -4.4785 0.1545 3.0386
H -1.7077 0.2375 -1.3641
C -0.5027 -0.4938 0.2852
C 1.8853 -0.6754 2.0233
C 0.8903 -0.6728 -0.3450
H 2.0074 0.3000 -1.7397
H -1.4660 -1.4918 -1.3609
H -0.0939 3.3947 -0.6383
H -1.6888 2.6337 -0.4906
C 2.0415 -0.2534 0.5631
H 0.9773 -1.7545 -0.5110
N -2.9430 -0.8172 -0.0412
C -1.6498 -0.6340 -0.7175

## N#CSc1onnc1OC(F)(F)F, C4F3N3O2S

Frequencies (harmonic, cm-1): 16, 30, 61, 88, 112, 174, 224, 340, 347, 370, 401, 430, 491, 540, 561, 636, 659, 666, 681, 700, 740, 818, 926, 989, 1131, 1224, 1234, 1251, 1332, 1342, 1435, 1646, 2218
Zero-point energy: 1.476 eV
Entropy at 298.15 K (vibrations below 60 cm^-1 counted as 60): 450.7 J/(mol K)
Rotational constants (GHz): 0.979, 0.604, 0.452

13
N#CSc1onnc1OC(F)(F)F C4F3N3O2S
S 0.7168 -1.4581 -1.7018
N 2.0540 0.7735 -2.8822
N -2.5745 0.3643 -0.7227
N -2.1005 0.2363 0.4338
O -1.6491 -0.1901 -1.6602
F 1.3037 -0.1846 2.9695
F 0.0764 1.4056 2.1944
C -0.8770 -0.3698 0.3634
O -0.1561 -0.6866 1.4639
C 1.4856 -0.1105 -2.3897
C -0.6123 -0.6264 -0.9422
C 0.7110 0.2843 1.8988
F 1.6219 0.5619 0.9749

## O=CC/C([SiH3])=N\O, C3H7NO2Si

Frequencies (harmonic, cm-1): 48, 82, 97, 164, 200, 257, 304, 433, 444, 504, 551, 651, 683, 734, 874, 914, 942, 952, 969, 1000, 1062, 1142, 1230, 1294, 1374, 1413, 1466, 1644, 1775, 2258, 2262, 2297, 2978, 3052, 3127, 3837
Zero-point energy: 2.667 eV
Entropy at 298.15 K (vibrations below 60 cm^-1 counted as 60): 390.1 J/(mol K)
Rotational constants (GHz): 2.390, 1.660, 1.063

14
O=CC/C([SiH3])=N\O C3H7NO2Si
C 0.5557 -1.5727 -1.0430
H -1.4180 -0.7872 -1.0284
N -0.7067 -0.0748 1.4434
H 0.7505 2.4141 1.8301
Si 0.7433 1.9419 0.4391
O -1.4151 -1.2813 1.2907
C -0.2249 0.3404 0.3290
H 0.1023 2.9285 -0.4512
H 0.4786 -2.2925 -0.2136
O 1.3604 -1.7200 -1.9289
H -1.7371 -1.4407 2.1812
H -0.2049 0.2469 -1.8279
H 2.1145 1.6974 -0.0458
C -0.3985 -0.4000 -0.9749

## CN[C@]1(Cl)CC[C@@]1(C)S(=O)(=O)c1onnc1C#N, C9H11ClN4O3S

Frequencies (harmonic, cm-1): 25, 42, 66, 79, 107, 125, 146, 170, 179, 191, 200, 222, 238, 251, 293, 294, 303, 317, 347, 357, 374, 380, 442, 491, 516, 545, 557, 565, 586, 618, 647, 671, 716, 738, 775, 799, 883, 936, 939, 980, 985, 1016, 1061, 1096, 1113, 1150, 1157, 1168, 1184, 1197, 1219, 1236, 1256, 1257, 1283, 1329, 1358, 1396, 1415, 1462, 1465, 1481, 1486, 1495, 1502, 1504, 1507, 1534, 1592, 2306, 3027, 3063, 3091, 3105, 3105, 3146, 3150, 3156, 3163, 3174, 3529
Zero-point energy: 5.705 eV
Entropy at 298.15 K (vibrations below 60 cm^-1 counted as 60): 563.4 J/(mol K)
Rotational constants (GHz): 0.551, 0.315, 0.290

29
CN[C@]1(Cl)CC[C@@]1(C)S(=O)(=O)c1onnc1C#N C9H11ClN4O3S
C 0.6138 -0.7576 -0.2523
O 0.8503 -0.7099 -2.8533
H -1.1098 -1.4870 2.1988
O 0.9638 1.4455 -1.6040
C 0.9077 1.0253 3.1254
S 0.4190 0.1378 -1.7886
H 0.0739 -2.9184 -0.1147
H 1.7720 1.5220 3.5567
C 2.0850 -1.1829 -0.2691
C -1.6071 2.8949 -2.3038
H -1.3239 -1.8254 -0.2562
N 1.2199 0.6473 1.7542
N -1.3228 4.0145 -2.2484
O -2.1093 -0.6516 -2.2616
H 2.2536 -1.8693 -1.0951
C -0.3142 -1.9338 0.1273
C 0.2334 -0.0757 1.0896
N -3.4010 -0.0926 -2.6477
C -0.2067 -1.4604 1.5996
H 0.6129 -1.9428 2.1280
C -1.9974 1.5326 -2.3681
C -1.3131 0.3876 -2.0966
H 0.0400 1.6854 3.1929
Cl -1.3463 0.9072 0.8813
H 1.5160 1.4405 1.1987
N -3.2818 1.1449 -2.6982
H 2.7474 -0.3261 -0.3698
H 0.7067 0.1264 3.7055
H 2.3180 -1.6784 0.6693